Isomers, computed (gas phase, 298.15 K):

**C14H27N5O3 (±4 kJ/mol)**

isomer,relative enthalpy (kJ/mol)
C#C[C@H](N)[C@@H](OC)C(=O)N[C@@H]1C[C@H](NN)O[C@H](N)[C@H]1C(C)C,73
COC[C@](C[C@@H](O)C(C)=O)(CC(C)(C)C)n1nnnc1CN,0

**C6H9NO2S (±0.8 kJ/mol)**

isomer,relative enthalpy (kJ/mol)
C#CC/C=N\CS(C)(=O)=O,9
C#CC/C=N/CS(C)(=O)=O,0

**C13H25N2O4PS (±1.3 kJ/mol)**

isomer,relative enthalpy (kJ/mol)
CC(=O)N[C@H]1CC[C@@H](P(C)C)SC[C@H]1N(CCO)C(=O)O,16
CC(=O)N[C@H]1CC[C@H](P(C)C)SC[C@H]1N(CCO)C(=O)O,13
CC(=O)N[C@H]1CC[C@@H](P(C)C)SC[C@@H]1N(CCO)C(=O)O,8
CC(=O)N[C@H]1CC[C@H](P(C)C)SC[C@@H]1N(CCO)C(=O)O,0

**C12H16N2O (±3 kJ/mol)**

isomer,relative enthalpy (kJ/mol)
C=C[C@H](OC/C=C/CN)c1ccncc1,175
CN(/C=C/c1ccc(N)cc1)C[C@H]1CO1,167
CCc1ccc2c(n1)CC[C@H]2C/C=N/O,107
C=CCNC(=O)c1cccc(N(C)C)c1,39
Nc1ccc(CC(=O)NCC2CC2)cc1,2
NN1CC[C@H](Cc2ccccc2)CC1=O,0

**C9H13FO2Si (±2 kJ/mol)**

isomer,relative enthalpy (kJ/mol)
CO[C@](O)([SiH3])Cc1ccc(F)cc1,111
O[C@H](C[SiH3])[C@H](O)c1ccc(F)cc1,61
COC[SiH2]OCc1ccc(F)cc1,26
COc1ccc(CO[SiH2]CF)cc1,25
COc1ccc([SiH2]OCCF)cc1,0

**C9H18OSi (±0.9 kJ/mol)**

isomer,relative enthalpy (kJ/mol)
C=CC/C=C(/O)C[Si](C)(C)C,5
C=CC/C=C(\O)C[Si](C)(C)C,0

**C11H18 (±0.9 kJ/mol)**

isomer,relative enthalpy (kJ/mol)
C=C(C)[C@H]1CC[C@H]1C1CCC1,2
C=C(C)[C@H]1CC[C@@H]1C1CCC1,0

**C12H16O2 (±1 kJ/mol)**

isomer,relative enthalpy (kJ/mol)
CCC/C(O)=C\c1ccc(OC)cc1,8
CCC/C(O)=C/c1ccc(OC)cc1,0